Geometry (computed, isolated molecules, Å, at the energy minimum)

28
C11H14O2S
C 0.43 -1.32 1.94
C -0.79 1.78 0.03
H -2.59 -0.04 1.06
H -0.25 1.64 2.08
H 2.21 -2.49 2.12
H -1.55 1.94 -1.69
C -0.78 -1.53 -0.12
O -0.44 2.55 -2.79
H -1.90 2.20 1.78
H 1.99 -3.49 -0.14
C -1.66 0.06 1.62
C 1.38 -2.22 1.48
H 0.07 -2.88 -1.57
C 1.26 -2.78 0.22
C 1.52 0.82 -2.46
H 2.41 0.64 -1.86
S 0.86 2.43 -2.04
H -1.61 -1.26 -0.75
C -0.66 -0.96 1.14
O -1.84 1.65 -0.79
C -1.13 1.49 1.46
H 0.53 -0.89 2.93
H -1.89 -0.11 2.68
H 1.77 0.83 -3.51
C 0.17 -2.44 -0.59
H 1.25 2.22 0.35
C 0.46 2.11 -0.36
H 0.76 0.07 -2.24

Structure: C[S@@](=O)/C=C(\O)CCc1ccccc1

28
C11H11F3O2S
F 4.03 2.96 -0.14
C -0.49 0.96 0.01
H -1.51 2.50 -1.08
H -0.83 -5.02 0.35
C -1.66 0.01 0.01
C -0.58 2.20 -0.61
O -1.45 -0.79 -2.19
H -1.20 -1.53 -2.75
H -0.85 -3.18 -1.22
H -1.41 -4.96 2.03
C 0.72 0.57 0.60
F 2.95 4.28 1.18
C -1.11 -2.41 -0.50
H 0.81 -0.40 1.07
H 0.43 4.03 -1.10
H -2.52 -4.53 0.70
C 2.87 3.61 0.01
C -1.49 -4.51 1.05
C 1.80 1.43 0.59
S -0.94 -2.81 1.21
C 0.51 3.07 -0.62
C 1.70 2.68 -0.02
F 2.80 4.54 -0.95
H -2.55 0.52 -0.36
H 2.73 1.14 1.05
O 0.50 -2.87 1.54
C -1.40 -1.16 -0.89
H -1.86 -0.34 1.02

Structure: C[S@@](=O)/C=C(/O)Cc1ccc(C(F)(F)F)cc1

28
C11H11F3O2S
H -0.32 1.55 1.88
H -1.36 0.39 -2.10
S 4.10 -0.09 -0.81
H 0.78 2.58 0.05
C 0.46 1.86 -0.70
H 3.72 -1.23 1.25
H 2.73 -1.89 -0.08
H -2.21 0.24 2.77
H 4.48 -2.27 0.02
C -3.97 -1.26 1.37
C 3.71 -1.52 0.21
C -2.85 -0.43 0.83
F -3.55 -2.50 1.69
H 2.90 1.59 0.49
O 1.36 0.22 -2.15
F -4.96 -1.41 0.49
C 2.75 0.93 -0.34
C -1.55 0.36 -1.04
C -2.02 0.27 1.70
H 0.16 2.40 -1.60
C -2.61 -0.39 -0.54
C -0.96 1.01 1.20
F -4.49 -0.74 2.48
C -0.71 1.06 -0.17
O 3.85 -0.53 -2.22
H -3.26 -0.93 -1.22
C 1.61 0.96 -1.06
H 2.21 -0.23 -2.39

Structure: C[S@@](=O)/C=C(\O)Cc1ccc(C(F)(F)F)cc1

19
C5H9NO3S
C 0.27 -0.54 -1.80
H -2.09 -0.27 0.34
O -1.74 -0.21 -0.59
C -0.47 -0.61 -0.51
N 0.03 -1.26 3.03
C -0.63 -0.93 1.89
H -0.10 1.95 -0.37
H 1.02 -1.40 3.02
O -1.82 -0.61 1.93
H 0.77 3.11 -1.42
S 1.40 0.90 -1.89
C 0.13 -0.98 0.65
H 0.94 -1.38 -1.94
H -0.61 2.18 -2.07
H -0.42 -0.46 -2.64
O 2.38 0.76 -0.79
H -0.45 -1.15 3.90
C 0.23 2.16 -1.38
H 1.17 -1.26 0.64

Structure: C[S@@](=O)C/C(O)=C/C(N)=O

19
C5H9NO3S
O -0.60 -3.06 -0.70
H -0.47 -0.35 1.59
H 0.71 3.83 0.88
H -2.85 -1.26 -1.34
O -0.48 1.71 1.25
S -1.31 -2.12 0.22
C -2.01 -0.82 -0.80
C 0.51 1.84 0.54
H -1.25 -0.47 -1.50
H 0.53 -1.84 1.62
H -2.35 -0.02 -0.15
C 1.17 0.75 -0.21
C -0.01 -1.13 0.99
H 1.00 -2.26 -0.85
O 1.56 -1.46 -0.80
H 1.89 1.02 -0.96
C 0.92 -0.56 -0.03
N 1.07 3.06 0.34
H 1.97 3.15 -0.09

Structure: C[S@@](=O)C/C(O)=C\C(N)=O

22
C6H12O3S
C -0.06 -2.83 -0.94
H -0.78 2.35 2.00
O -0.14 -0.48 -2.12
H -2.75 1.32 1.16
C -1.87 1.26 0.52
C -0.62 1.47 1.37
H 2.65 1.89 -0.78
H 0.93 2.70 0.38
C 0.64 1.67 0.58
H 2.07 -1.28 0.55
O -1.90 -0.01 -0.09
H -0.35 -3.39 -1.83
H -0.94 -2.49 -0.40
O 2.57 0.95 -0.63
C 1.43 0.71 0.10
S 0.86 -1.39 -1.49
H 0.32 -0.96 0.82
H -1.95 2.05 -0.23
H 0.59 -3.44 -0.31
H -0.53 0.62 2.05
C 1.18 -0.75 0.20
H -1.36 -0.00 -0.90

Structure: C[S@@](=O)C/C(O)=C\CCO